# Dissociation curves (computed, gas phase, molecules kept rigid in the shapes that they have in contact, zero with the same shapes far apart, machine-learned potential, ±0.4 kJ/mol)

## O=C(O)/C=C/S and formaldehyde (C=O), H···O

distance (Å): energy (kJ/mol)
1.39: -8
1.59: -36
1.79: -42
1.99: -39
2.19: -33
2.49: -24
2.79: -18
3.29: -10
3.79: -6
4.79: -3
5.79: -1
7.79: 0

## CS/C=C/N and trimethylamine (CN(C)C), H···N

1.64: -11
1.84: -26
2.04: -29
2.24: -27
2.44: -24
2.74: -18
3.04: -13
3.54: -8
4.04: -5
5.04: -2
6.04: -1
8.04: 0

## acetamide (CC(N)=O) and chlorobenzene (Clc1ccccc1), C···C

2.85: -9
3.05: -18
3.25: -20
3.45: -19
3.65: -17
3.95: -13
4.25: -10
4.75: -6
5.25: -4
6.25: -2
7.25: -1
9.25: 0

## CS(=O)(=O)CS and aniline (Nc1ccccc1), S···N

3.04: -25
3.24: -38
3.44: -41
3.64: -39
3.84: -35
4.14: -28
4.44: -21
4.94: -13
5.44: -8
6.44: -3
7.44: -1
9.44: 0

## CC[C@@H](Cl)Br and ethylene (C=C), Cl···C

3.36: -6
3.56: -10
3.76: -11
3.96: -11
4.16: -9
4.46: -7
4.76: -5
5.26: -3
5.76: -2
6.76: -1
7.76: 0
9.76: 0

## formaldehyde (C=O) and bromomethane (CBr), C···Br

2.95: -7
3.15: -13
3.35: -15
3.55: -14
3.75: -12
4.05: -9
4.35: -7
4.85: -5
5.35: -3
6.35: -1
7.35: -1
9.35: 0